Geometry and vibrations, computed (gas phase, Å, at the energy minimum)

CN(C)C/C=C/Cl, C5H10ClN:

Frequencies (harmonic, cm-1): 73, 81, 142, 246, 259, 284, 316, 336, 391, 451, 535, 787, 822, 886, 961, 994, 1055, 1070, 1118, 1127, 1179, 1213, 1249, 1307, 1310, 1321, 1398, 1443, 1470, 1490, 1493, 1505, 1507, 1518, 1682, 2921, 2934, 2941, 3056, 3079, 3086, 3127, 3136, 3183, 3208
Zero-point energy: 3.948 eV
Entropy at 298.15 K (vibrations below 60 cm^-1 counted as 60): 380.5 J/(mol K)
Rotational constants (GHz): 7.103, 0.776, 0.733

17
CN(C)C/C=C/Cl C5H10ClN
Cl -3.5301 -1.7017 1.4666
C 2.0512 0.5588 -0.5070
C 0.1637 -0.8259 -0.0680
H 2.5429 1.4952 -0.2499
N 0.8112 0.4414 0.2380
H 0.4304 2.4900 0.2057
C -0.0617 1.5600 -0.0723
C -2.2082 -1.3518 0.4116
H 1.8862 0.5448 -1.5961
H -0.3089 1.6040 -1.1453
H 2.7170 -0.2628 -0.2487
H -0.9894 1.4778 0.4894
H 0.9114 -1.6123 0.0557
C -0.9818 -1.0998 0.8537
H -0.7772 -1.0917 1.9167
H -2.4768 -1.3615 -0.6342
H -0.1799 -0.8645 -1.1159

CN(C)C/C=C\Cl, C5H10ClN:

Frequencies (harmonic, cm-1): 22, 82, 184, 227, 258, 282, 382, 390, 409, 506, 581, 720, 770, 881, 952, 985, 1051, 1069, 1091, 1124, 1177, 1212, 1239, 1307, 1313, 1350, 1406, 1443, 1471, 1492, 1494, 1506, 1507, 1518, 1682, 2940, 2945, 2970, 3056, 3078, 3084, 3126, 3131, 3169, 3227
Zero-point energy: 3.956 eV
Entropy at 298.15 K (vibrations below 60 cm^-1 counted as 60): 377.4 J/(mol K)
Rotational constants (GHz): 4.544, 0.992, 0.964

17
CN(C)C/C=C\Cl C5H10ClN
Cl 1.0938 -2.2585 2.2349
H -1.9769 1.8493 -0.3285
H -0.5801 -1.4094 -1.2658
C -1.7063 0.9734 -0.9157
H 2.9495 -0.8133 1.9664
C 0.0525 -0.5307 -1.4662
C 1.8973 -0.8112 1.7322
H 1.0871 -0.8030 -1.2683
H -0.0413 -0.2695 -2.5187
H -0.5893 1.1354 1.3327
N -0.3262 0.6107 -0.6500
C 1.2928 0.2029 1.1208
H -0.6885 -0.6065 1.0557
H -2.4072 0.1597 -0.6717
H -1.8209 1.2165 -1.9705
C -0.1537 0.3092 0.7659
H 1.9172 1.0450 0.8469

CN(C)C/C=C\N[N+](=O)[O-], C5H11N3O2:

Frequencies (harmonic, cm-1): 40, 77, 87, 135, 146, 231, 252, 259, 302, 392, 410, 434, 488, 575, 670, 712, 756, 786, 826, 869, 954, 964, 1010, 1058, 1067, 1077, 1126, 1164, 1189, 1221, 1274, 1302, 1321, 1337, 1381, 1406, 1444, 1452, 1474, 1492, 1495, 1508, 1510, 1521, 1637, 1711, 2957, 2962, 2966, 3041, 3086, 3090, 3133, 3136, 3205, 3249, 3390
Zero-point energy: 4.759 eV
Entropy at 298.15 K (vibrations below 60 cm^-1 counted as 60): 425.1 J/(mol K)
Rotational constants (GHz): 2.283, 0.781, 0.661

21
CN(C)C/C=C\N[N+](=O)[O-] C5H11N3O2
H 2.1477 1.1142 0.9780
C -0.3581 1.3778 0.0356
C -0.1210 0.6556 2.3027
H 0.1859 2.3216 0.1884
C -0.5668 -0.2122 -1.9068
H 1.9788 -0.6102 1.3722
N -0.8706 -1.2843 -1.0702
H -1.3933 1.5596 0.3377
H 0.2662 -0.1307 2.9473
O -0.7910 -2.7363 -2.7490
O -0.7821 -3.4393 -0.6865
H 0.3318 1.6098 2.6075
H -0.5661 -0.4444 -2.9589
H -0.1271 1.7945 -2.1361
N -0.7982 -2.5675 -1.5417
H -0.6269 -1.1931 -0.0832
H -1.1980 0.7218 2.4445
H 1.8274 -0.0690 -0.3052
N 0.1738 0.3346 0.9149
C -0.3238 1.0097 -1.4212
C 1.6113 0.1875 0.7299

CN(C)C/C=C/O[N+](=O)[O-], C5H10N2O3:

Frequencies (harmonic, cm-1): 29, 60, 65, 102, 154, 207, 257, 271, 304, 352, 378, 406, 445, 538, 648, 682, 764, 830, 846, 884, 949, 983, 1054, 1070, 1119, 1123, 1131, 1189, 1214, 1270, 1306, 1310, 1319, 1358, 1403, 1443, 1472, 1491, 1493, 1505, 1507, 1518, 1716, 1728, 2921, 2938, 2944, 3058, 3080, 3088, 3128, 3137, 3188, 3221
Zero-point energy: 4.376 eV
Entropy at 298.15 K (vibrations below 60 cm^-1 counted as 60): 434.9 J/(mol K)
Rotational constants (GHz): 4.071, 0.491, 0.460

20
CN(C)C/C=C/O[N+](=O)[O-] C5H10N2O3
H -0.6147 -2.0428 -0.8983
H -1.2181 1.2262 2.6887
H 0.4960 1.2734 3.1552
N 0.3560 -2.2126 -3.3016
H -1.7650 1.3136 0.2588
H -0.7599 2.7729 0.1325
O 1.1091 -2.1143 -2.0923
C 0.3659 -1.6118 -1.0298
H 1.9138 -0.3387 -0.4525
O -0.7772 -1.8117 -3.2782
O 0.9881 -2.6993 -4.1899
H -0.2643 2.7020 2.4466
C 0.9328 -0.7312 -0.2173
C -0.7414 1.6856 0.0925
H -0.7141 -0.7399 1.1457
C -0.2249 1.6149 2.4145
H 0.8779 -0.5868 1.8952
H -0.4251 1.3812 -0.9024
C 0.2771 -0.2658 1.0418
N 0.1879 1.1850 1.0909

CN(C)C/C=C\O[N+](=O)[O-], C5H10N2O3:

Frequencies (harmonic, cm-1): 19, 40, 65, 98, 189, 209, 258, 277, 298, 386, 408, 423, 504, 538, 629, 735, 764, 775, 847, 883, 951, 988, 1015, 1066, 1071, 1122, 1126, 1191, 1214, 1246, 1308, 1314, 1317, 1377, 1431, 1443, 1472, 1492, 1495, 1507, 1508, 1519, 1712, 1730, 2940, 2945, 2964, 3059, 3080, 3085, 3127, 3132, 3189, 3239
Zero-point energy: 4.384 eV
Entropy at 298.15 K (vibrations below 60 cm^-1 counted as 60): 431.4 J/(mol K)
Rotational constants (GHz): 2.819, 0.587, 0.573

20
CN(C)C/C=C\O[N+](=O)[O-] C5H10N2O3
H -0.9772 3.0072 -0.9571
H 0.9825 -0.5185 -2.0165
H -1.5556 2.3917 0.6063
H 0.9053 1.7345 -0.7469
H -1.3810 -1.1093 -0.5028
O 1.5766 -3.2460 1.2995
C 0.3894 0.8433 -0.3832
H 0.4669 0.8463 0.7141
C 1.0634 -0.3648 -0.9486
C -1.7877 -0.1380 -0.2293
H 2.2472 -2.1245 -0.6866
H -1.8065 -0.0671 0.8698
H -2.5806 2.2760 -0.8373
C -1.5540 2.2163 -0.4809
O 2.0019 -1.0462 1.0922
O 2.1525 -2.0491 3.0230
H -2.8105 -0.0768 -0.5959
C 1.7663 -1.2582 -0.2630
N -0.9950 0.9224 -0.8290
N 1.8960 -2.2392 1.8723

CN(C)C/C=C/S(C)(=O)=O, C6H13NO2S:

Frequencies (harmonic, cm-1): 44, 66, 90, 124, 191, 217, 224, 253, 256, 297, 320, 350, 396, 407, 432, 506, 516, 614, 749, 790, 826, 881, 970, 974, 985, 992, 1033, 1070, 1100, 1124, 1169, 1183, 1201, 1230, 1305, 1324, 1327, 1351, 1374, 1406, 1444, 1462, 1463, 1465, 1486, 1495, 1505, 1510, 1520, 1690, 2928, 2945, 2950, 3049, 3060, 3081, 3084, 3129, 3132, 3165, 3172, 3175, 3202
Zero-point energy: 5.256 eV
Entropy at 298.15 K (vibrations below 60 cm^-1 counted as 60): 447.8 J/(mol K)
Rotational constants (GHz): 2.577, 0.508, 0.490

23
CN(C)C/C=C/S(C)(=O)=O C6H13NO2S
C -0.0259 0.9888 -0.6700
C -1.5165 -1.7510 -2.7106
H -0.4145 2.0272 1.1474
H 1.2462 2.0865 0.5856
H -1.0164 0.2943 2.7146
H 1.0620 1.5260 3.3025
O 0.9132 -1.2274 -3.4344
C 0.1916 -0.2236 -1.1721
H -1.0143 -0.7264 1.2630
H 2.4942 1.2674 2.2814
S -0.2119 -0.5670 -2.8401
C 1.5925 0.7980 2.6699
H 1.8850 -0.0444 3.2941
O -0.7542 0.6184 -3.4386
C 0.3897 1.4172 0.7027
H -2.3702 -1.2876 -2.2248
N 0.7739 0.3204 1.5693
H -1.1599 -2.6133 -2.1540
H 0.6817 -1.0152 -0.6219
C -0.3997 -0.3652 2.0849
H -0.0886 -1.2195 2.6833
H -1.7631 -2.0379 -3.7304
H -0.4950 1.7343 -1.3020